Geometry, calculated (gas phase, Å, at the energy minimum):

Cc1ccc(-c2cc(-c3ccccc3)[nH]n2)cc1, C16H14N2

Rotational constants (GHz): 1.737, 0.156, 0.144

32
Cc1ccc(-c2cc(-c3ccccc3)[nH]n2)cc1
H 1.83 0.96 5.49
C -0.44 0.18 -0.57
C -0.28 1.17 5.81
H 1.97 -0.85 -1.22
H 2.29 -2.18 -5.69
H -0.19 1.30 6.87
C 0.18 0.00 0.69
C -0.00 -0.32 -1.88
C 1.28 -0.83 -2.05
N -1.64 1.19 0.86
C 0.84 -1.28 -4.39
H -2.64 1.02 3.38
H -2.42 1.35 5.80
C 0.74 0.82 3.65
H 0.62 -2.57 -6.10
N -1.55 0.92 -0.46
C -1.54 1.20 5.20
H -2.36 1.80 1.18
H -1.87 0.09 -2.85
H 2.70 -1.69 -3.41
H 1.62 0.69 3.04
H 1.26 -0.98 -6.48
C -0.45 -0.77 -4.21
C -0.52 0.84 3.04
C -0.87 -0.30 -2.98
H -1.14 -0.74 -5.05
H 1.06 -0.58 0.92
C 0.85 0.98 5.03
C -1.66 1.03 3.83
C 1.69 -1.31 -3.30
C -0.62 0.67 1.59
C 1.28 -1.78 -5.74

Cc1ccc(-c2cc([S@](C)=O)[nH]n2)cc1, C11H12N2OS

Rotational constants (GHz): 2.126, 0.207, 0.194

27
Cc1ccc(-c2cc([S@](C)=O)[nH]n2)cc1
C 0.48 -0.70 0.19
H 0.36 1.50 -1.39
H 0.60 -4.96 -3.44
H -0.50 0.09 2.56
O 2.02 -4.94 -0.87
H -0.64 5.17 2.01
N 0.59 -1.66 1.12
N 1.05 -2.73 0.46
H -0.41 -4.37 -2.09
C 0.89 -1.18 -1.08
H 0.16 -3.23 -3.36
H -0.48 3.72 -0.79
H -1.86 5.09 0.75
C -0.96 2.15 2.16
C -0.48 2.93 -0.05
H -2.23 4.51 2.37
C -0.01 1.67 -0.39
H 1.24 -3.60 0.92
C -1.45 4.57 1.61
C 0.39 -4.12 -2.78
C -0.01 0.63 0.54
H 0.92 -0.65 -2.02
C -0.97 3.19 1.23
H -1.34 2.33 3.16
S 1.89 -3.82 -1.83
C 1.24 -2.49 -0.85
C -0.49 0.89 1.83

Cc1ccc(-c2cc([SiH3])n[nH]2)cc1, C10H12N2Si

Rotational constants (GHz): 2.835, 0.280, 0.260

25
Cc1ccc(-c2cc([SiH3])n[nH]2)cc1
H -2.82 -2.05 -1.33
C -4.10 0.21 -2.12
C -1.05 -1.28 -0.41
Si 4.74 0.43 1.94
N 2.48 -1.20 2.01
C 3.01 -0.08 1.50
C -2.80 0.09 -1.38
N 1.25 -1.28 1.48
C 0.96 -0.25 0.65
H -0.65 -2.26 -0.21
C -2.07 1.22 -1.02
C -0.33 -0.14 -0.05
H -2.46 2.20 -1.25
H 5.72 -0.60 1.53
H 4.87 0.65 3.39
H -4.63 1.12 -1.82
C -0.85 1.11 -0.36
C -2.27 -1.16 -1.06
H 5.04 1.69 1.23
C 2.08 0.55 0.63
H -3.93 0.27 -3.19
H -0.31 2.00 -0.07
H -4.74 -0.64 -1.92
H 2.23 1.44 0.05
H 0.64 -2.02 1.77

Cc1ccc(-c2ccn[nH]2)cc1, C10H10N2

Rotational constants (GHz): 3.533, 0.479, 0.430

22
Cc1ccc(-c2ccn[nH]2)cc1
H -3.39 -0.83 -2.61
C 1.36 0.00 1.40
H 0.04 -2.15 0.39
C -2.68 -0.02 -2.74
C 3.06 0.33 2.76
H 0.71 -1.60 2.62
H -2.21 -0.16 -3.72
H 0.37 2.11 0.07
C -0.07 1.17 -0.25
C -1.25 -1.21 -1.04
H -1.34 2.10 -1.70
C -1.65 -0.02 -1.65
C -1.04 1.17 -1.24
C 0.33 -0.02 0.36
H 3.95 0.69 3.26
H -3.23 0.92 -2.77
H 2.77 1.63 0.97
C -0.27 -1.21 -0.05
N 1.39 -0.89 2.42
N 2.41 -0.71 3.27
H -1.70 -2.14 -1.34
C 2.45 0.82 1.60

Cc1ccn[nH]1, C4H6N2

Rotational constants (GHz): 9.110, 3.502, 2.570

12
Cc1ccn[nH]1
H -1.08 2.10 -0.19
H 0.60 -2.75 1.10
N 1.32 -0.81 1.33
C -0.67 1.35 -0.87
C 0.50 -1.72 0.80
H -1.47 1.00 -1.51
C -0.09 0.20 -0.12
N 0.94 0.34 0.75
H -1.17 -1.62 -0.69
C -0.40 -1.14 -0.11
H 1.42 1.19 1.00
H 0.08 1.84 -1.50

ClCc1cc(Oc2ccccc2)[nH]n1, C10H9ClN2O

Rotational constants (GHz): 1.196, 0.307, 0.259

23
ClCc1cc(Oc2ccccc2)[nH]n1
C 0.86 2.70 -2.43
N -1.37 -2.32 2.06
H 1.38 3.19 -3.24
C 0.24 -1.16 0.94
C -0.47 1.44 -0.36
H 0.60 0.85 -3.50
H -0.24 3.26 0.74
N -1.82 -1.10 1.70
O -1.19 0.88 0.69
C -0.88 -0.38 1.05
H 0.96 4.40 -1.12
Cl 1.00 -4.43 0.24
C -0.13 -2.36 1.59
C 0.68 -3.59 1.79
H 1.17 -0.92 0.46
C -0.25 0.75 -1.54
C 0.42 1.39 -2.58
H -0.60 -0.27 -1.65
H -2.74 -0.80 1.96
C -0.05 2.75 -0.20
C 0.62 3.38 -1.24
H 1.66 -3.36 2.21
H 0.15 -4.28 2.43